# Reaction enthalpies from bond strengths (calculated, gas phase, 298.15 K, bond dissociation enthalpies in kJ/mol, ±2 kJ/mol)

CC(=O)CC(=O)CBr + bromine, BrBr -> CC(=O)CBr + O=C(Br)CBr; broken C-C in CC(=O)CC(=O)CBr 323, Br-Br in bromine, BrBr 192; formed C-Br in CC(=O)CBr 262, C-Br in O=C(Br)CBr 275; ΔH 515 - 537 = -22 kJ/mol